Computed enthalpies of homolysis (isolated molecules, 298.15 K, from a machine-learned potential, ±0.5 kcal/mol)

**CN(CCN)[N+](=O)[O-]**

| bond | radicals formed | enthalpy of homolysis (kcal/mol) |
| --- | --- | --- |
| N-H | CN(CC[NH])[N+](=O)[O-] + hydrogen atom, [H] | 99.8 |
| C-H | CN([CH]CN)[N+](=O)[O-] + hydrogen atom, [H] | 95.7 |
| C-H | [CH2]N(CCN)[N+](=O)[O-] + hydrogen atom, [H] | 93.0 |
| C-H | CN(C[CH]N)[N+](=O)[O-] + hydrogen atom, [H] | 90.2 |
| C-N | [CH2]CN(C)[N+](=O)[O-] + amino radical, [NH2] | 87.4 |
| C-N | C[N][N+](=O)[O-] + [CH2]CN | 86.5 |
| C-N | methyl radical, [CH3] + NCC[N][N+](=O)[O-] | 84.5 |
| C-C | [CH2]N(C)[N+](=O)[O-] + [CH2]N | 76.2 |
| N-N | C[N]CCN + O=[N+][O-] | 47.0 |

**CN(CCO)[N+](=O)[O-]**

| bond | radicals formed | enthalpy of homolysis (kcal/mol) |
| --- | --- | --- |
| O-H | CN(CC[O])[N+](=O)[O-] + hydrogen atom, [H] | 105.5 |
| C-O | [CH2]CN(C)[N+](=O)[O-] + hydroxyl radical, [OH] | 95.4 |
| C-H | CN(C[CH]O)[N+](=O)[O-] + hydrogen atom, [H] | 93.7 |
| C-H | [CH2]N(CCO)[N+](=O)[O-] + hydrogen atom, [H] | 93.3 |
| C-H | CN([CH]CO)[N+](=O)[O-] + hydrogen atom, [H] | 93.1 |
| C-N | C[N][N+](=O)[O-] + [CH2]CO | 85.9 |
| C-N | methyl radical, [CH3] + O=[N+]([O-])[N]CCO | 84.6 |
| C-C | [CH2]N(C)[N+](=O)[O-] + [CH2]O | 79.9 |
| N-N | C[N]CCO + O=[N+][O-] | 45.8 |

**CN(CCl)[N+](=O)[O-]**

| bond | radicals formed | enthalpy of homolysis (kcal/mol) |
| --- | --- | --- |
| C-H | [CH2]N(CCl)[N+](=O)[O-] + hydrogen atom, [H] | 96.6 |
| C-H | CN([CH]Cl)[N+](=O)[O-] + hydrogen atom, [H] | 96.6 |
| C-N | methyl radical, [CH3] + O=[N+]([O-])[N]CCl | 89.4 |
| C-N | C[N][N+](=O)[O-] + [CH2]Cl | 83.9 |
| C-Cl | [CH2]N(C)[N+](=O)[O-] + chlorine atom, [Cl] | 77.3 |
| N-N | C[N]CCl + O=[N+][O-] | 47.3 |

**CN(CN)[N+](=O)[O-]**

| bond | radicals formed | enthalpy of homolysis (kcal/mol) |
| --- | --- | --- |
| N-H | CN(C[NH])[N+](=O)[O-] + hydrogen atom, [H] | 103.0 |
| C-H | [CH2]N(CN)[N+](=O)[O-] + hydrogen atom, [H] | 92.4 |
| C-H | CN([CH]N)[N+](=O)[O-] + hydrogen atom, [H] | 91.9 |
| C-N | methyl radical, [CH3] + NC[N][N+](=O)[O-] | 84.8 |
| C-N | [CH2]N(C)[N+](=O)[O-] + amino radical, [NH2] | 81.8 |
| C-N | C[N][N+](=O)[O-] + [CH2]N | 81.3 |
| N-N | C[N]CN + O=[N+][O-] | 47.5 |

**CN(COc1ccccc1)[N+](=O)[O-]**

| bond | radicals formed | enthalpy of homolysis (kcal/mol) |
| --- | --- | --- |
| C-H | CN(COc1cc[c]cc1)[N+](=O)[O-] + hydrogen atom, [H] | 113.8 |
| C-H | CN(COc1c[c]ccc1)[N+](=O)[O-] + hydrogen atom, [H] | 112.9 |
| C-H | CN(COc1[c]cccc1)[N+](=O)[O-] + hydrogen atom, [H] | 112.8 |
| C-O | CN(C[O])[N+](=O)[O-] + phenyl radical, [c]1ccccc1 | 101.1 |
| C-H | CN([CH]Oc1ccccc1)[N+](=O)[O-] + hydrogen atom, [H] | 95.0 |
| C-H | [CH2]N(COc1ccccc1)[N+](=O)[O-] + hydrogen atom, [H] | 94.9 |
| C-N | methyl radical, [CH3] + O=[N+]([O-])[N]COc1ccccc1 | 87.2 |
| C-N | C[N][N+](=O)[O-] + [CH2]Oc1ccccc1 | 84.7 |
| C-O | [CH2]N(C)[N+](=O)[O-] + phenoxy radical, [O]c1ccccc1 | 61.0 |
| N-N | C[N]COc1ccccc1 + O=[N+][O-] | 47.4 |

**CN(CS(C)(=O)=O)[N+](=O)[O-]**

| bond | radicals formed | enthalpy of homolysis (kcal/mol) |
| --- | --- | --- |
| C-H | [CH2]S(=O)(=O)CN(C)[N+](=O)[O-] + hydrogen atom, [H] | 104.9 |
| C-H | CN([CH]S(C)(=O)=O)[N+](=O)[O-] + hydrogen atom, [H] | 96.3 |
| C-H | [CH2]N(CS(C)(=O)=O)[N+](=O)[O-] + hydrogen atom, [H] | 95.1 |
| C-N | methyl radical, [CH3] + CS(=O)(=O)C[N][N+](=O)[O-] | 87.9 |
| C-N | C[N][N+](=O)[O-] + [CH2]S(C)(=O)=O | 85.8 |
| C-S | CN(C[S](=O)=O)[N+](=O)[O-] + methyl radical, [CH3] | 71.3 |
| C-S | [CH2]N(C)[N+](=O)[O-] + C[S](=O)=O | 62.3 |
| N-N | C[N]CS(C)(=O)=O + O=[N+][O-] | 45.5 |

**CN(CS)[N+](=O)[O-]**

| bond | radicals formed | enthalpy of homolysis (kcal/mol) |
| --- | --- | --- |
| C-H | [CH2]N(CS)[N+](=O)[O-] + hydrogen atom, [H] | 95.1 |
| C-H | CN([CH]S)[N+](=O)[O-] + hydrogen atom, [H] | 94.2 |
| S-H | CN(C[S])[N+](=O)[O-] + hydrogen atom, [H] | 88.5 |
| C-N | methyl radical, [CH3] + O=[N+]([O-])[N]CS | 87.1 |
| C-N | C[N][N+](=O)[O-] + [CH2]S | 80.1 |
| C-S | [CH2]N(C)[N+](=O)[O-] + sulfanyl radical, [SH] | 68.5 |
| N-N | C[N]CS + O=[N+][O-] | 48.1 |

**CN(C[N+](=O)[O-])[N+](=O)[O-]**

| bond | radicals formed | enthalpy of homolysis (kcal/mol) |
| --- | --- | --- |
| C-H | [CH2]N(C[N+](=O)[O-])[N+](=O)[O-] + hydrogen atom, [H] | 97.0 |
| C-H | CN([CH][N+](=O)[O-])[N+](=O)[O-] + hydrogen atom, [H] | 95.7 |
| C-N | methyl radical, [CH3] + O=[N+]([O-])C[N][N+](=O)[O-] | 92.7 |
| C-N | C[N][N+](=O)[O-] + [CH2][N+](=O)[O-] | 84.4 |
| C-N | [CH2]N(C)[N+](=O)[O-] + O=[N+][O-] | 52.8 |
| N-N | C[N]C[N+](=O)[O-] + O=[N+][O-] | 48.6 |